**Computed reaction thermochemistry (isolated molecules, 298.15 K, ±0.6 kcal/mol)**

| reaction | type | heat of reaction (kcal/mol) |
| --- | --- | --- |
| CCc1ccc(O)cn1 + O[N+](=O)[O-] → CCc1ccc(O)c([N+](=O)[O-])n1 + O | nitration of the aromatic ring with nitric acid | -33.4 |
| CCc1ccc(O)cn1 + ClCl → CC(Cl)c1ccc(O)cn1 + Cl | chlorination of a saturated carbon | -29.7 |
| CCc1ccc(O)cn1 + O[N+](=O)[O-] → CCc1cc([N+](=O)[O-])c(O)cn1 + O | nitration of the aromatic ring with nitric acid | -31.5 |
| CCc1ccc(O)cn1 + ClCl → Oc1ccc(CCCl)nc1 + Cl | chlorination of a saturated carbon | -29.3 |
| CCc1ccc(O)cn1 + ClCl → CCc1ccc(O)c(Cl)n1 + Cl | chlorination of the aromatic ring | -33.3 |
| CCc1ccc(O)cn1 + ClCl → CCc1cc(Cl)c(O)cn1 + Cl | chlorination of the aromatic ring | -30.3 |